**Computed conformers of C=C/C=C(\O)C(=O)c1ccco1 (isolated molecules, atoms numbered as in the SMILES, hydrogens last, from a machine-learned potential, ±0.4 kJ/mol)**

| conformer | shape | energy above the lowest (kJ/mol) |
| --- | --- | --- |
| 1 | C1-C2-C3-C4 180°; C3-C4-O5-H17 -179°; C3-C4-C6-O7 179°; C4-C6-C8-C9 179°; hydrogen bond O5-H···O7 1.92 Å | 0.0 |
| 2 | C1-C2-C3-C4 178°; C3-C4-O5-H17 -172°; C3-C4-C6-O7 165°; C4-C6-C8-C9 -30°; hydrogen bond O5-H···O7 1.97 Å | 5.3 |
| 3 | C1-C2-C3-C4 1°; C3-C4-O5-H17 178°; C3-C4-C6-O7 -177°; C4-C6-C8-C9 -176°; hydrogen bond O5-H···O7 1.90 Å | 8.7 |
| 4 | C1-C2-C3-C4 4°; C3-C4-O5-H17 172°; C3-C4-C6-O7 -165°; C4-C6-C8-C9 30°; hydrogen bond O5-H···O7 1.95 Å | 13.6 |
| 5 | C1-C2-C3-C4 -180°; C3-C4-O5-H17 180°; C3-C4-C6-O7 0°; C4-C6-C8-C9 -180° | 22.0 |